## Bonds broken and formed, computed (isolated molecules, 298.15 K, bond dissociation enthalpies in kJ/mol, from a machine-learned potential, ±2 kJ/mol)

O=C(CCO)CCO + methane (C) → CC(O)CC(=O)CCO + hydrogen ([H][H]): ΔH 27 kJ/mol
  broken: C-H in O=C(CCO)CCO 388, C-H in methane (C) 438
  formed: C-C in CC(O)CC(=O)CCO 364, H-H in hydrogen ([H][H]) 435